Effects of one substituent (computed, gas phase, 298.15 K, ±3 kJ/mol):

**Bond dissociation enthalpy**

substituent	molecule	product	bond dissociation enthalpy (kJ/mol)
hydroxymethyl	CC(=O)CCc1cccc(CO)c1	CC(=O)CCc1[c]ccc(CO)c1 + [H]	470
acetyl	CC(=O)CCc1cccc(C(C)=O)c1	CC(=O)CCc1[c]ccc(C(C)=O)c1 + [H]	470
aminomethyl	CC(=O)CCc1cccc(CN)c1	CC(=O)CCc1[c]ccc(CN)c1 + [H]	470
ethyl	CCc1cccc(CCC(C)=O)c1	CCc1cc[c]c(CCC(C)=O)c1 + [H]	471
vinyl	C=Cc1cccc(CCC(C)=O)c1	C=Cc1cc[c]c(CCC(C)=O)c1 + [H]	471
phenyl	CC(=O)CCc1cccc(-c2ccccc2)c1	CC(=O)CCc1[c]ccc(-c2ccccc2)c1 + [H]	471
formyl	CC(=O)CCc1cccc(C=O)c1	CC(=O)CCc1[c]ccc(C=O)c1 + [H]	471
isopropyl	CC(=O)CCc1cccc(C(C)C)c1	CC(=O)CCc1[c]ccc(C(C)C)c1 + [H]	472
benzyl	CC(=O)CCc1cccc(Cc2ccccc2)c1	CC(=O)CCc1[c]ccc(Cc2ccccc2)c1 + [H]	472
methoxycarbonyl	COC(=O)c1cccc(CCC(C)=O)c1	COC(=O)c1cc[c]c(CCC(C)=O)c1 + [H]	472
ethynyl	C#Cc1cccc(CCC(C)=O)c1	C#Cc1cc[c]c(CCC(C)=O)c1 + [H]	472
mercapto	CC(=O)CCc1cccc(S)c1	CC(=O)CCc1[c]ccc(S)c1 + [H]	473
cyano	CC(=O)CCc1cccc(C#N)c1	CC(=O)CCc1[c]ccc(C#N)c1 + [H]	473
methylthio	CSc1cccc(CCC(C)=O)c1	CSc1cc[c]c(CCC(C)=O)c1 + [H]	473
acetamido	CC(=O)CCc1cccc(NC(C)=O)c1	CC(=O)CCc1[c]ccc(NC(C)=O)c1 + [H]	473
bromo	CC(=O)CCc1cccc(Br)c1	CC(=O)CCc1[c]ccc(Br)c1 + [H]	473
chloro	CC(=O)CCc1cccc(Cl)c1	CC(=O)CCc1[c]ccc(Cl)c1 + [H]	473
hydroxy	CC(=O)CCc1cccc(O)c1	CC(=O)CCc1[c]ccc(O)c1 + [H]	474
nitro	CC(=O)CCc1cccc([N+](=O)[O-])c1	CC(=O)CCc1[c]ccc([N+](=O)[O-])c1 + [H]	475
methylsulfonyl	CC(=O)CCc1cccc(S(C)(=O)=O)c1	CC(=O)CCc1[c]ccc(S(C)(=O)=O)c1 + [H]	476

**Hydration of the carbonyl group with O**

substituent	molecule	product	reaction enthalpy (kJ/mol)
nitro	CSc1cccc(C(=O)C[N+](=O)[O-])c1	CSc1cccc(C(O)(O)C[N+](=O)[O-])c1	-35
fluoro	CSc1cccc(C(=O)CF)c1	CSc1cccc(C(O)(O)CF)c1	-31
mercapto	CSc1cccc(C(=O)CS)c1	CSc1cccc(C(O)(O)CS)c1	-30
dimethylamino	CSc1cccc(C(=O)CN(C)C)c1	CSc1cccc(C(O)(O)CN(C)C)c1	-29
chloro	CSc1cccc(C(=O)CCl)c1	CSc1cccc(C(O)(O)CCl)c1	-28
methoxy	COCC(=O)c1cccc(SC)c1	COCC(O)(O)c1cccc(SC)c1	-27
bromo	CSc1cccc(C(=O)CBr)c1	CSc1cccc(C(O)(O)CBr)c1	-26
cyano	CSc1cccc(C(=O)CC#N)c1	CSc1cccc(C(O)(O)CC#N)c1	-25
aminomethyl	CSc1cccc(C(=O)CCN)c1	CSc1cccc(C(O)(O)CCN)c1	-24
carbamoyl	CSc1cccc(C(=O)CC(N)=O)c1	CSc1cccc(C(O)(O)CC(N)=O)c1	-24
vinyl	C=CCC(=O)c1cccc(SC)c1	C=CCC(O)(O)c1cccc(SC)c1	-21
acetamido	CSc1cccc(C(=O)CNC(C)=O)c1	CSc1cccc(C(O)(O)CNC(C)=O)c1	-21
hydroxy	CSc1cccc(C(=O)CO)c1	CSc1cccc(C(O)(O)CO)c1	-19
phenyl	CSc1cccc(C(=O)Cc2ccccc2)c1	CSc1cccc(C(O)(O)Cc2ccccc2)c1	-18
trifluoromethyl	CSc1cccc(C(=O)CC(F)(F)F)c1	CSc1cccc(C(O)(O)CC(F)(F)F)c1	-16
benzyl	CSc1cccc(C(=O)CCc2ccccc2)c1	CSc1cccc(C(O)(O)CCc2ccccc2)c1	-15
hydroxymethyl	CSc1cccc(C(=O)CCO)c1	CSc1cccc(C(O)(O)CCO)c1	-15
methyl	CCC(=O)c1cccc(SC)c1	CCC(O)(O)c1cccc(SC)c1	-13
H	CSc1cccc(C(C)=O)c1	CSc1cccc(C(C)(O)O)c1	-12
tert-butyl	CSc1cccc(C(=O)CC(C)(C)C)c1	CSc1cccc(C(O)(O)CC(C)(C)C)c1	-5